# Calculated conformers (gas phase, atoms numbered as in the SMILES, hydrogens last, ±0.004 eV)

## CSCC(=O)/C=C/O

{"conformer": "1", "shape": "C1-S2-C3-C4 -62°; S2-C3-C4-O5 107°; C3-C4-C6-C7 -180°; C6-C7-O8-H16 1°", "relative_energy_ev": 0.000}
{"conformer": "2", "shape": "C1-S2-C3-C4 64°; S2-C3-C4-O5 -105°; C3-C4-C6-C7 178°; C6-C7-O8-H16 179°", "relative_energy_ev": 0.035}
{"conformer": "3", "shape": "C1-S2-C3-C4 -61°; S2-C3-C4-O5 100°; C3-C4-C6-C7 3°; C6-C7-O8-H16 -179°", "relative_energy_ev": 0.086}
{"conformer": "4", "shape": "C1-S2-C3-C4 -68°; S2-C3-C4-O5 7°; C3-C4-C6-C7 1°; C6-C7-O8-H16 0°", "relative_energy_ev": 0.117}

## CSCC(=O)/C=C\O

{"conformer": "1", "shape": "C1-S2-C3-C4 -66°; S2-C3-C4-O5 102°; C3-C4-C6-C7 179°; C6-C7-O8-H16 0°; hydrogen bond O8-H···O5 1.70 Å", "relative_energy_ev": 0.000}
{"conformer": "2", "shape": "C1-S2-C3-C4 68°; S2-C3-C4-O5 -5°; C3-C4-C6-C7 180°; C6-C7-O8-H16 0°; hydrogen bond O8-H···O5 1.70 Å", "relative_energy_ev": 0.090}
{"conformer": "3", "shape": "C1-S2-C3-C4 178°; S2-C3-C4-O5 124°; C3-C4-C6-C7 -180°; C6-C7-O8-H16 0°; hydrogen bond O8-H···O5 1.69 Å", "relative_energy_ev": 0.107}

## CS[C@@H]1C[C@H](NC(=O)c2nnon2)CCCN1

{"conformer": "1", "shape": "C1-S2-C3-C4 -168°; C4-C5-N6-C7 75°; C5-N6-C7-O8 0°; N6-C7-C9-N10 1°", "relative_energy_ev": 0.000}
{"conformer": "2", "shape": "C1-S2-C3-C4 -65°; C4-C5-N6-C7 72°; C5-N6-C7-O8 0°; N6-C7-C9-N10 0°", "relative_energy_ev": 0.042}
{"conformer": "3", "shape": "C1-S2-C3-C4 -65°; C4-C5-N6-C7 156°; C5-N6-C7-O8 -3°; N6-C7-C9-N10 -4°", "relative_energy_ev": 0.085}
{"conformer": "4", "shape": "C1-S2-C3-C4 -178°; C4-C5-N6-C7 83°; C5-N6-C7-O8 3°; N6-C7-C9-N10 2°", "relative_energy_ev": 0.101}
{"conformer": "5", "shape": "C1-S2-C3-C4 -167°; C4-C5-N6-C7 150°; C5-N6-C7-O8 -2°; N6-C7-C9-N10 -3°", "relative_energy_ev": 0.116}